Enthalpies of isomers (calculated, gas phase, 298.15 K)

C8H12BrN3O4S (±1.1 kJ/mol):

isomer	relative enthalpy (kJ/mol)
CC[C@]1(NS(=O)(=O)c2cnon2)C[C@@H](Br)CO1	0.0
CC[C@]1(NS(=O)(=O)c2cnon2)C[C@H](Br)CO1	4.9

C14H19F3N2O4S (±1.4 kJ/mol):

isomer	relative enthalpy (kJ/mol)
CC(C)c1nc(C(=O)O[C@H]2CO[C@@H](N(C)COC(F)(F)F)C2)cs1	0.0
CC(C)c1nc(C(=O)O[C@H]2CO[C@H](N(C)COC(F)(F)F)C2)cs1	13.5

C7H11NO2 (±0.8 kJ/mol):

isomer	relative enthalpy (kJ/mol)
CCO[C@H]1CC[C@@H](C#N)O1	0.0
CCO[C@H]1CC[C@H](C#N)O1	1.9

C13H20 (±1 kJ/mol):

isomer	relative enthalpy (kJ/mol)
C=C[C@@H](C[C@@H](C=C)C1CC1)C1CC1	0.0
C=C[C@H](C[C@@H](C=C)C1CC1)C1CC1	6.4

C5H8ClNO (±0.8 kJ/mol):

isomer	relative enthalpy (kJ/mol)
C=CO[C@H](N)/C=C/Cl	0.0
C=CO[C@H](N)/C=C\Cl	2.1

C4H5NS (±0.7 kJ/mol):

isomer	relative enthalpy (kJ/mol)
N#C/C=C\CS	0.0
N#C/C=C/CS	2.5